Calculated conformers (gas phase, atoms numbered as in the SMILES, hydrogens last, from a machine-learned potential, ±0.004 eV):

CCc1c(SC)cc(/C=N/O)cc1C(=O)OC1(CCO)CCCC1:

{"conformer": "1", "shape": "C1-C2-C3-C4 85°; C3-C4-S5-C6 177°; C7-C8-C9-N10 -1°; C9-N10-O11-H35 179°; C12-C13-C14-O15 -146°", "delta_e_ev": 0.000}
{"conformer": "2", "shape": "C1-C2-C3-C4 94°; C3-C4-S5-C6 -180°; C7-C8-C9-N10 2°; C9-N10-O11-H35 -179°; C12-C13-C14-O15 145°; hydrogen bond O20-H···O15 1.85 Å", "delta_e_ev": 0.055}
{"conformer": "3", "shape": "C1-C2-C3-C4 112°; C3-C4-S5-C6 -78°; C7-C8-C9-N10 1°; C9-N10-O11-H35 180°; C12-C13-C14-O15 -34°", "delta_e_ev": 0.114}
{"conformer": "4", "shape": "C1-C2-C3-C4 -96°; C3-C4-S5-C6 -86°; C7-C8-C9-N10 -1°; C9-N10-O11-H35 -180°; C12-C13-C14-O15 -170°", "delta_e_ev": 0.174}
{"conformer": "5", "shape": "C1-C2-C3-C4 86°; C3-C4-S5-C6 88°; C7-C8-C9-N10 -179°; C9-N10-O11-H35 -179°; C12-C13-C14-O15 -147°", "delta_e_ev": 0.178}

CCc1c(SC)cc(/C=N\O)cc1C(=O)OC1(CCO)CCCC1:

{"conformer": "1", "shape": "C1-C2-C3-C4 85°; C3-C4-S5-C6 178°; C7-C8-C9-N10 -179°; C9-N10-O11-H35 180°; C12-C13-C14-O15 -143°", "delta_e_ev": 0.000}
{"conformer": "2", "shape": "C1-C2-C3-C4 85°; C3-C4-S5-C6 179°; C7-C8-C9-N10 2°; C9-N10-O11-H35 180°; C12-C13-C14-O15 -146°", "delta_e_ev": 0.002}
{"conformer": "3", "shape": "C1-C2-C3-C4 93°; C3-C4-S5-C6 -176°; C7-C8-C9-N10 -175°; C9-N10-O11-H35 -179°; C12-C13-C14-O15 134°", "delta_e_ev": 0.042}
{"conformer": "4", "shape": "C1-C2-C3-C4 101°; C3-C4-S5-C6 81°; C7-C8-C9-N10 -180°; C9-N10-O11-H35 -179°; C12-C13-C14-O15 139°", "delta_e_ev": 0.141}
{"conformer": "5", "shape": "C1-C2-C3-C4 -87°; C3-C4-S5-C6 -90°; C7-C8-C9-N10 2°; C9-N10-O11-H35 179°; C12-C13-C14-O15 152°", "delta_e_ev": 0.144}

CCc1c(SCC(C)(C)C)ccc(N)c1SC:

{"conformer": "1", "shape": "C1-C2-C3-C4 90°; C3-C4-S5-C6 123°; C4-S5-C6-C7 -85°; S5-C6-C7-C8 -61°; C12-C13-N14-H36 -156°", "delta_e_ev": 0.000}
{"conformer": "2", "shape": "C1-C2-C3-C4 88°; C3-C4-S5-C6 123°; C4-S5-C6-C7 -86°; S5-C6-C7-C8 -60°; C12-C13-N14-H36 26°", "delta_e_ev": 0.014}
{"conformer": "3", "shape": "C1-C2-C3-C4 91°; C3-C4-S5-C6 88°; C4-S5-C6-C7 -176°; S5-C6-C7-C8 64°; C12-C13-N14-H36 -157°", "delta_e_ev": 0.019}
{"conformer": "4", "shape": "C1-C2-C3-C4 93°; C3-C4-S5-C6 74°; C4-S5-C6-C7 100°; S5-C6-C7-C8 62°; C12-C13-N14-H36 -24°", "delta_e_ev": 0.027}

CCc1c([N+](=O)[O-])nc(C(C)C)n1/C=C(/C)COc1nnno1:

{"conformer": "1", "shape": "C1-C2-C3-C4 84°; C3-C4-N5-O6 -9°; N8-C9-C10-C11 -73°; C9-N13-C14-C15 64°; C14-C15-C17-O18 128°", "delta_e_ev": 0.000}
{"conformer": "2", "shape": "C1-C2-C3-C4 83°; C3-C4-N5-O6 -6°; N8-C9-C10-C11 -28°; C9-N13-C14-C15 109°; C14-C15-C17-O18 119°", "delta_e_ev": 0.053}
{"conformer": "3", "shape": "C1-C2-C3-C4 -77°; C3-C4-N5-O6 1°; N8-C9-C10-C11 -104°; C9-N13-C14-C15 74°; C14-C15-C17-O18 35°", "delta_e_ev": 0.081}
{"conformer": "4", "shape": "C1-C2-C3-C4 89°; C3-C4-N5-O6 170°; N8-C9-C10-C11 109°; C9-N13-C14-C15 101°; C14-C15-C17-O18 121°", "delta_e_ev": 0.121}
{"conformer": "5", "shape": "C1-C2-C3-C4 -72°; C3-C4-N5-O6 -3°; N8-C9-C10-C11 -90°; C9-N13-C14-C15 111°; C14-C15-C17-O18 -132°", "delta_e_ev": 0.142}

CCc1c([N+](=O)[O-])nc(C(C)C)n1/C=C(\C)COc1nnno1:

{"conformer": "1", "shape": "C1-C2-C3-C4 89°; C3-C4-N5-O6 -7°; N8-C9-C10-C11 -23°; C9-N13-C14-C15 -70°; C14-C15-C17-O18 113°", "delta_e_ev": 0.000}
{"conformer": "2", "shape": "C1-C2-C3-C4 -88°; C3-C4-N5-O6 -171°; N8-C9-C10-C11 74°; C9-N13-C14-C15 -62°; C14-C15-C17-O18 113°", "delta_e_ev": 0.035}
{"conformer": "3", "shape": "C1-C2-C3-C4 82°; C3-C4-N5-O6 -6°; N8-C9-C10-C11 95°; C9-N13-C14-C15 111°; C14-C15-C17-O18 122°", "delta_e_ev": 0.112}
{"conformer": "4", "shape": "C1-C2-C3-C4 81°; C3-C4-N5-O6 176°; N8-C9-C10-C11 -112°; C9-N13-C14-C15 -91°; C14-C15-C17-O18 121°", "delta_e_ev": 0.169}

CCc1c([N+](=O)[O-])nc2cc(F)c(N)cc2c1N(/C=N/O)CCN:

{"conformer": "1", "shape": "C1-C2-C3-C4 69°; C3-C4-N5-O6 -118°; C11-C13-N14-H31 22°; C16-C17-N18-C19 57°; C17-N18-C19-N20 -166°", "delta_e_ev": 0.000}
{"conformer": "2", "shape": "C1-C2-C3-C4 87°; C3-C4-N5-O6 80°; C11-C13-N14-H31 23°; C16-C17-N18-C19 -63°; C17-N18-C19-N20 177°", "delta_e_ev": 0.026}
{"conformer": "3", "shape": "C1-C2-C3-C4 73°; C3-C4-N5-O6 -115°; C11-C13-N14-H31 -22°; C16-C17-N18-C19 -118°; C17-N18-C19-N20 -162°; hydrogen bond N24-H···N20 2.26 Å", "delta_e_ev": 0.047}
{"conformer": "4", "shape": "C1-C2-C3-C4 -85°; C3-C4-N5-O6 103°; C11-C13-N14-H31 157°; C16-C17-N18-C19 74°; C17-N18-C19-N20 3°", "delta_e_ev": 0.098}